Computed bond lengths and angles of COC(=O)[C@H](C=O)OC(=O)c1nn[nH]n1 (isolated molecules, atoms numbered as in the SMILES, hydrogens last)

bond	length (Å)
C1-O2	1.437
O2-C3	1.327
C3=O4	1.203
C3-C5	1.520
C5-C6	1.530
C6=O7	1.200
C5-O8	1.413
O8-C9	1.345
C9=O10	1.198
C9-C11	1.479
C11:N12	1.354
N12:N13	1.303
N13:N14	1.325
N14:N15	1.315
N15:C11	1.327

angle	value (degrees)
C1-O2-C3	114.3
O2-C3-O4	125.5
O2-C3-C5	112.6
O4-C3-C5	121.8
C3-C5-C6	111.1
C3-C5-O8	115.0
C6-C5-O8	111.9
C5-C6-O7	121.8
C5-O8-C9	113.5
O8-C9-O10	124.6
O8-C9-C11	111.1
O10-C9-C11	124.4
C9-C11-N12	122.7
C9-C11-N15	124.5